**Calculated electron affinities of radicals (gas phase, 298.15 K, from a machine-learned potential, ±0.02 eV)**

radical: anion; electron affinity (eV)
- CCC(C)(C)C1(Cc2occc2SC)OC(F)(OC)CCC1[O]: CCC(C)(C)C1(Cc2occc2SC)OC(F)(OC)CCC1[O-]; 2.615
- C[Si](C)(C)N1C[C]1C(N)=O: C[Si](C)(C)N1C[C-]1C(N)=O; 1.349
- C[Si](C)(C)N1CC1C([NH])=O: C[Si](C)(C)N1CC1C([NH-])=O; 2.869
- [O]c1cc2ccc(Br)cc2o1: [O-]c1cc2ccc(Br)cc2o1; 2.594